**Computed electron affinities of radicals (gas phase, 298.15 K, machine-learned potential, ±1.9 kJ/mol)**

radical: anion; electron affinity (kJ/mol)
O=C(C[S])OP(=O)(O)O: O=C(C[S-])OP(=O)(O)O; 348.1
[O]P(=O)(O)OC(=O)CS: O=C(CS)OP(=O)([O-])O; 485.5
[C]#CN1C=CCC1: [C-]#CN1C=CCC1; 198.4
C=C[C](C#N)CCO: C=C[C-](C#N)CCO; 177.6
C=CC(C#N)CC[O]: C=CC(C#N)CC[O-]; 240.3
[NH]CC1COC1=O: [NH-]CC1COC1=O; 132.2
NC[C]1COC1=O: NC[C-]1COC1=O; 188.8
O=C[C]1COC(Cl)C1: O=C[C-]1COC(Cl)C1; 205.1
[CH2]C(=O)C=CN(C)C: [CH2-]C(=O)C=CN(C)C; 163.6
[C]#CC(C)CCO: [C-]#CC(C)CCO; 309.7
C#CC(C)CC[O]: C#CC(C)CC[O-]; 194.5
[NH]c1cc([N+](=O)[O-])on1: [NH-]c1cc([N+](=O)[O-])on1; 268.2
N#C[C]1CCCC1N: N#C[C-]1CCCC1N; 133.9
N#CC1CCCC1[NH]: N#CC1CCCC1[NH-]; 140.5